Calculated proton affinities (gas phase, 298.15 K, machine-learned potential, ±2 kJ/mol):

**CC(CO)C(=O)O**

ion formed: atom | proton affinity (kJ/mol)
CC(CO)C(O)=[OH+]: O | 849.9

**N#Cc1ccc(C(O)CC(=O)CBr)cc1**

N#Cc1ccc(C(O)CC(=[OH+])CBr)cc1: O | 835.2
[NH+]#Cc1ccc(C(O)CC(=O)CBr)cc1: N | 823.8